**Geometry, calculated (gas phase, Å, at the energy minimum)**

C#C[C@H]1CCC(=O)[C@H](OC(C)=O)C1, C10H12O3

Rotational constants (GHz): 1.428, 0.539, 0.479

25
C#C[C@H]1CCC(=O)[C@H](OC(C)=O)C1
C -0.0572 0.1020 -3.5733
C -0.6389 -0.3766 -2.6321
C -1.3121 -0.9549 -1.4649
C -0.6027 -2.2339 -0.9974
C 0.7916 -1.9317 -0.4393
C 0.6864 -0.9035 0.6589
O 1.0484 -1.0888 1.7955
C -0.0027 0.3826 0.2222
O -0.1562 1.2701 1.3169
C 0.9858 1.8795 1.7172
C 0.7540 2.6660 2.9691
O 2.0236 1.7912 1.1182
C -1.3903 0.0597 -0.3153
H 0.4464 0.5238 -4.4076
H -2.3311 -1.2112 -1.7604
H -1.2119 -2.6972 -0.2186
H -0.5284 -2.9408 -1.8223
H 1.2670 -2.8236 -0.0387
H 1.4171 -1.5247 -1.2378
H 0.6057 0.8469 -0.5567
H 0.4436 1.9881 3.7613
H -0.0464 3.3853 2.8112
H 1.6690 3.1751 3.2489
H -1.8690 0.9795 -0.6468
H -1.9916 -0.3629 0.4919

C#C[C@H]1CCC(=O)[C@@H](OC(C)=O)C1, C10H12O3

Rotational constants (GHz): 1.654, 0.460, 0.394

25
C#C[C@H]1CCC(=O)[C@@H](OC(C)=O)C1
C -1.5547 0.7896 4.0631
C -0.8868 0.7948 3.0599
C -0.0759 0.7665 1.8437
C 1.1833 -0.0858 2.0443
C 2.0344 -0.1190 0.7714
C 1.1970 -0.5906 -0.3906
O 1.4449 -1.5697 -1.0506
C -0.0570 0.2458 -0.6101
O -0.8426 -0.2886 -1.6606
C -0.3360 -0.0916 -2.9022
C -1.1283 -0.8460 -3.9225
O 0.6174 0.6071 -3.1189
C -0.8982 0.2461 0.6578
H -2.1423 0.7933 4.9472
H 0.2365 1.7924 1.6218
H 0.8795 -1.1001 2.3114
H 1.7660 0.3062 2.8766
H 2.3953 0.8891 0.5488
H 2.8921 -0.7790 0.8754
H 0.2561 1.2628 -0.8597
H -2.1845 -0.6049 -3.8286
H -0.7682 -0.5990 -4.9142
H -1.0106 -1.9117 -3.7370
H -1.7823 0.8632 0.5060
H -1.2351 -0.7709 0.8676

C#C[C@H]1CCC(=O)[C@H](S(C)(=O)=O)C1, C9H12O3S

Rotational constants (GHz): 1.130, 0.568, 0.444

25
C#C[C@H]1CCC(=O)[C@H](S(C)(=O)=O)C1
C 1.4614 -0.9019 -3.8656
C 1.1859 -0.7419 -2.7030
C 0.8562 -0.5058 -1.2985
C 1.9941 0.2310 -0.5863
C 1.6734 0.4315 0.8934
C 0.3424 1.0947 1.1223
O 0.1593 1.9330 1.9782
C -0.8230 0.6428 0.2467
S -1.6241 -0.7800 1.0100
C -2.3654 -0.1033 2.4599
O -0.6058 -1.7094 1.4162
O -2.6657 -1.2101 0.1249
C -0.4360 0.3131 -1.1982
H 1.7019 -1.0608 -4.8872
H 0.7040 -1.4712 -0.8093
H 2.9208 -0.3315 -0.6876
H 2.1483 1.1947 -1.0774
H 2.4327 1.0198 1.4036
H 1.6088 -0.5452 1.3810
H -1.5819 1.4254 0.2714
H -1.6046 0.3852 3.0617
H -3.1451 0.5930 2.1668
H -2.7898 -0.9548 2.9870
H -0.2864 1.2569 -1.7263
H -1.2615 -0.2051 -1.6837

C#C[C@H]1CCC(=O)[C@H](SC)C1, C9H12OS

Rotational constants (GHz): 1.683, 0.647, 0.531

23
C#C[C@H]1CCC(=O)[C@H](SC)C1
C 1.3997 -0.3342 -3.8908
C 1.0288 -0.0839 -2.7713
C 0.5516 0.1986 -1.4190
C -0.8422 0.8337 -1.4466
C -1.3149 1.1703 -0.0328
C -1.2497 -0.0291 0.8831
O -2.1483 -0.3197 1.6441
C 0.0274 -0.8447 0.8413
S 1.3013 0.0551 1.7791
C 0.5715 -0.0277 3.4241
C 0.5221 -1.0871 -0.5839
H 1.7394 -0.5452 -4.8741
H 1.2451 0.9050 -0.9532
H -0.8287 1.7334 -2.0601
H -1.5348 0.1329 -1.9187
H -2.3356 1.5456 -0.0219
H -0.6637 1.9393 0.3900
H -0.1583 -1.7887 1.3529
H 1.2769 0.4541 4.0965
H 0.4335 -1.0632 3.7265
H -0.3808 0.4951 3.4618
H 1.5112 -1.5437 -0.5563
H -0.1517 -1.7960 -1.0708

C#C[C@H]1CCC(=O)[C@@H](SC)C1, C9H12OS

Rotational constants (GHz): 1.767, 0.594, 0.474

23
C#C[C@H]1CCC(=O)[C@@H](SC)C1
C -3.6701 0.7195 -1.8691
C -2.7597 0.4079 -1.1432
C -1.6357 0.0184 -0.2932
C -1.2388 -1.4392 -0.5444
C -0.0627 -1.8437 0.3453
C 1.1031 -0.8986 0.1557
O 2.2061 -1.2824 -0.1533
C 0.7476 0.5689 0.3733
S 2.0909 1.7243 0.0676
C 3.2341 1.2394 1.3714
C -0.4383 0.9479 -0.5229
H -4.4761 0.9964 -2.5022
H -1.9502 0.1150 0.7514
H -2.0904 -2.0936 -0.3641
H -0.9632 -1.5498 -1.5953
H 0.2770 -2.8541 0.1304
H -0.3713 -1.7985 1.3939
H 0.4320 0.6658 1.4190
H 3.5975 0.2306 1.2031
H 2.7585 1.3202 2.3471
H 4.0653 1.9389 1.3279
H -0.1344 0.8854 -1.5706
H -0.7212 1.9813 -0.3276

C#C[C@H]1CCC(=O)[C@H]([N+](=O)[O-])C1, C8H9NO3

Rotational constants (GHz): 1.491, 0.735, 0.627

21
C#C[C@H]1CCC(=O)[C@H]([N+](=O)[O-])C1
C -2.7051 -0.4941 -1.3441
C -1.7416 -0.8872 -0.7352
C -0.5512 -1.3228 0.0013
C 0.6830 -1.3644 -0.9096
C 1.0778 0.0360 -1.3863
C 1.2628 0.9671 -0.2148
O 2.2599 1.6096 -0.0066
C 0.0586 0.9957 0.7257
N 0.3615 1.9162 1.8607
O 0.0734 3.0899 1.7005
O 0.8939 1.4411 2.8500
C -0.2803 -0.4099 1.2055
H -3.5633 -0.1655 -1.8765
H -0.7389 -2.3286 0.3800
H 1.5080 -1.8038 -0.3458
H 0.4920 -2.0053 -1.7686
H 0.2786 0.4379 -2.0147
H 2.0007 0.0231 -1.9607
H -0.7840 1.4434 0.2000
H 0.5602 -0.8049 1.7744
H -1.1461 -0.3737 1.8645